Relaxed molecules, computed positions (Å). Atoms in the order of the SMILES, hydrogens last

N#Cc1ccc(/C=C/OCC(F)F)cc1:

C7=C8 E: C6 and O9 on opposite sides

Positions:
N1 -1.974 -5.457 2.668
C2 -1.605 -4.463 2.200
C3 -1.153 -3.234 1.619
C4 -1.626 -2.837 0.366
C5 -1.198 -1.644 -0.189
C6 -0.277 -0.827 0.480
C7 0.216 0.437 -0.075
C8 0.179 0.732 -1.381
O9 0.605 1.873 -1.968
C10 1.105 2.872 -1.108
C11 1.448 4.055 -1.974
F12 2.068 4.981 -1.200
F13 0.320 4.619 -2.462
C14 0.177 -1.234 1.739
C15 -0.250 -2.424 2.308
H16 -2.338 -3.458 -0.157
H17 -1.603 -1.336 -1.142
H18 0.655 1.128 0.631
H19 -0.204 0.050 -2.125
H20 2.007 2.532 -0.595
H21 0.357 3.172 -0.372
H22 2.095 3.803 -2.812
H23 0.881 -0.612 2.274
H24 0.112 -2.729 3.278

O[C@@H](/C=C/[C@@H]1CO1)C(F)F:

C2 [C@@H]: H12, C3, C8 clockwise seen from O1
C3=C4 E: C2 and C5 on opposite sides

Positions:
O1 -1.103 -0.810 1.854
C2 0.100 -1.090 1.174
C3 0.229 -0.208 -0.024
C4 -0.684 0.698 -0.368
C5 -0.545 1.556 -1.565
C6 -0.653 1.001 -2.920
O7 0.615 1.360 -2.367
C8 1.264 -0.870 2.123
F9 1.105 -1.685 3.207
F10 2.426 -1.223 1.525
H11 -1.163 -1.410 2.601
H12 0.147 -2.141 0.865
H13 1.123 -0.327 -0.622
H14 -1.574 0.829 0.232
H15 -0.819 2.598 -1.434
H16 -0.815 -0.064 -3.026
H17 -0.992 1.629 -3.734
H18 1.339 0.156 2.479